Computed bond dissociation enthalpies (gas phase, 298.15 K, machine-learned potential, ±0.5 kcal/mol):

ONCc1cnc[nH]1:

bond,radicals formed,bond dissociation enthalpy (kcal/mol)
C-H,ONCc1[c]nc[nH]1 + hydrogen atom ([H]),117.2
C-H,ONCc1cn[c][nH]1 + hydrogen atom ([H]),116.5
C-C,[CH2]NO + [c]1cnc[nH]1,108.3
N-H,ONCC1=CN=C[N]1 + hydrogen atom ([H]),96.0
C-H,ON[CH]c1cnc[nH]1 + hydrogen atom ([H]),86.7
N-H,O[N]Cc1cnc[nH]1 + hydrogen atom ([H]),82.8
O-H,[O]NCc1cnc[nH]1 + hydrogen atom ([H]),75.7
N-O,hydroxyl radical ([OH]) + [NH]Cc1cnc[nH]1,64.3
C-N,[NH]O + [CH2]c1cnc[nH]1,58.2

CC=CCS(C)(=O)=O:

bond,radicals formed,bond dissociation enthalpy (kcal/mol)
C-H,CC=[C]CS(C)(=O)=O + hydrogen atom ([H]),110.6
C-H,C[C]=CCS(C)(=O)=O + hydrogen atom ([H]),108.4
C-C,[CH]=CC + [CH2]S(C)(=O)=O,105.2
C-H,[CH2]S(=O)(=O)CC=CC + hydrogen atom ([H]),104.8
C-C,methyl radical ([CH3]) + [CH]=CCS(C)(=O)=O,102.5
C-H,CC=C[CH]S(C)(=O)=O + hydrogen atom ([H]),88.0
C-H,[CH2]C=CCS(C)(=O)=O + hydrogen atom ([H]),87.3
C-S,CC=CC[S](=O)=O + methyl radical ([CH3]),72.1
C-S,[CH2]C=CC + C[S](=O)=O,58.5

O=CCCC1CCC1:

bond,radicals formed,bond dissociation enthalpy (kcal/mol)
C-H,O=CCCC1[CH]CC1 + hydrogen atom ([H]),100.5
C-H,O=CCCC1C[CH]C1 + hydrogen atom ([H]),100.0
C-H,O=CC[CH]C1CCC1 + hydrogen atom ([H]),98.5
C-H,O=CCC[C]1CCC1 + hydrogen atom ([H]),98.4
C-C,[CH2]CC=O + [CH]1CCC1,90.2
C-H,O=C[CH]CC1CCC1 + hydrogen atom ([H]),90.1
C-H,O=[C]CCC1CCC1 + hydrogen atom ([H]),89.1
C-C,formyl radical ([CH]=O) + [CH2]CC1CCC1,83.8
C-C,[CH2]C=O + [CH2]C1CCC1,81.9

NCCSCC(F)(F)F:

bond,radicals formed,bond dissociation enthalpy (kcal/mol)
C-F,NCCSC[C](F)F + fluorine atom ([F]),126.1
N-H,[NH]CCSCC(F)(F)F + hydrogen atom ([H]),100.8
C-H,NC[CH]SCC(F)(F)F + hydrogen atom ([H]),95.4
C-H,NCCS[CH]C(F)(F)F + hydrogen atom ([H]),94.4
C-C,[CH2]SCCN + F[C](F)F,91.6
C-H,N[CH]CSCC(F)(F)F + hydrogen atom ([H]),89.2
C-N,amino radical ([NH2]) + [CH2]CSCC(F)(F)F,85.2
C-C,[CH2]N + [CH2]SCC(F)(F)F,76.9
C-S,[CH2]CN + FC(F)(F)C[S],75.6
C-S,NCC[S] + [CH2]C(F)(F)F,74.3

NCN1CCCO1:

bond,radicals formed,bond dissociation enthalpy (kcal/mol)
N-H,[NH]CN1CCCO1 + hydrogen atom ([H]),103.1
C-H,NCN1C[CH]CO1 + hydrogen atom ([H]),99.5
C-H,NCN1CC[CH]O1 + hydrogen atom ([H]),95.2
C-H,N[CH]N1CCCO1 + hydrogen atom ([H]),95.1
C-H,NCN1[CH]CCO1 + hydrogen atom ([H]),93.9
C-N,amino radical ([NH2]) + [CH2]N1CCCO1,84.7
C-N,[CH2]N + C1C[N]OC1,62.6

C=CN1CC(N)CC1=O:

bond,radicals formed,bond dissociation enthalpy (kcal/mol)
C-H,[CH]=CN1CC(N)CC1=O + hydrogen atom ([H]),112.8
C-H,C=[C]N1CC(N)CC1=O + hydrogen atom ([H]),111.8
C-N,vinyl radical ([CH]=C) + NC1C[N]C(=O)C1,110.3
N-H,C=CN1CC([NH])CC1=O + hydrogen atom ([H]),100.7
C-H,C=CN1CC(N)[CH]C1=O + hydrogen atom ([H]),95.0
C-H,C=CN1[CH]C(N)CC1=O + hydrogen atom ([H]),93.8
C-H,C=CN1C[C](N)CC1=O + hydrogen atom ([H]),91.0
C-N,C=CN1C[CH]CC1=O + amino radical ([NH2]),84.6

COCCCCCN:

bond,radicals formed,bond dissociation enthalpy (kcal/mol)
C-H,COC[CH]CCCN + hydrogen atom ([H]),99.9
N-H,COCCCCC[NH] + hydrogen atom ([H]),98.9
C-H,COCCC[CH]CN + hydrogen atom ([H]),98.6
C-H,COCC[CH]CCN + hydrogen atom ([H]),97.5
C-H,[CH2]OCCCCCN + hydrogen atom ([H]),96.0
C-H,CO[CH]CCCCN + hydrogen atom ([H]),95.2
C-H,COCCCC[CH]N + hydrogen atom ([H]),91.9
C-C,[CH2]COC + [CH2]CCN,89.4
C-C,[CH2]CCOC + [CH2]CN,89.0
C-C,[CH2]OC + [CH2]CCCN,86.4
C-O,methoxy radical (C[O]) + [CH2]CCCCN,85.8
C-N,[CH2]CCCCOC + amino radical ([NH2]),85.1
C-O,methyl radical ([CH3]) + NCCCCC[O],83.4
C-C,[CH2]CCCOC + [CH2]N,81.5

COCC(=O)OCS:

bond,radicals formed,bond dissociation enthalpy (kcal/mol)
C-O,COC[C]=O + [O]CS,98.4
C-H,[CH2]OCC(=O)OCS + hydrogen atom ([H]),97.3
C-H,COCC(=O)O[CH]S + hydrogen atom ([H]),97.0
C-C,[CH2]OC + O=[C]OCS,88.4
S-H,COCC(=O)OC[S] + hydrogen atom ([H]),87.8
C-H,CO[CH]C(=O)OCS + hydrogen atom ([H]),87.5
C-O,methyl radical ([CH3]) + [O]CC(=O)OCS,85.3
C-O,COCC([O])=O + [CH2]S,84.2
C-O,methoxy radical (C[O]) + [CH2]C(=O)OCS,79.1
C-S,[CH2]OC(=O)COC + sulfanyl radical ([SH]),74.6